Geometry, computed (gas phase, Å, at the energy minimum)

38
C12H21NO2S2
H -0.3925 1.4893 0.5705
C -1.1985 -1.0724 0.5034
H -3.1161 1.7604 -0.2885
H 0.2725 2.4791 -2.3698
H -2.6166 0.1936 3.6906
H 3.6618 -0.1760 0.9978
H 1.1905 1.9528 -3.8179
C 2.6174 -1.8215 0.0502
S 0.8703 0.2026 -2.3673
H 3.3501 -2.4422 0.5653
C 1.8504 0.6144 0.1995
C 0.1772 -1.2905 -0.1570
C 1.2381 -2.0215 0.6655
S -1.0032 -0.7570 2.2870
N -0.5328 1.0457 -0.3316
H 0.9832 -3.0807 0.7125
H 3.6551 -0.1105 -0.7552
H 1.2458 -1.6562 1.6948
C 3.0456 -0.3463 0.1139
H 2.5924 -2.1440 -0.9901
H 1.5244 0.6884 1.2405
O -0.3593 -0.1981 -2.9964
H -3.7944 0.2006 0.1371
H 2.0555 2.2489 -2.2886
C -1.7072 0.1659 -0.2450
H -2.1022 1.9440 1.9903
O 2.0747 -0.5078 -2.7015
H -3.3968 -0.7862 2.4498
C -2.8810 1.2053 1.7876
C -2.9403 0.8622 0.3046
C -2.6239 -0.0347 2.6257
H -3.8302 1.6554 2.0860
H -1.8515 -1.9359 0.3703
C 0.6102 0.1594 -0.5616
H -1.9278 -0.1555 -1.2643
H 2.1371 1.6220 -0.1057
C 1.1234 1.9135 -2.7330
H -0.0016 -1.8662 -1.0695

Structure: CS(=O)(=O)[C@]12CCCC[C@H]1[C@H]1SCCC[C@H]1N2

31
C10H18O2S
H 1.4367 -1.9713 -1.9712
H -1.6423 1.6332 -1.3387
C -1.2245 0.7881 0.6084
C -0.9228 -0.9622 -1.7254
H -1.0231 -1.9133 -2.2507
C 0.1180 0.0969 0.3317
H 1.2287 1.8633 2.4894
H 1.7082 1.6062 0.2596
H 1.2346 0.7403 3.8707
H 2.1547 0.2718 -2.2188
C 1.4438 -1.4245 -1.0281
S 0.8035 -0.4078 1.9333
H -2.7722 -1.1107 -0.6358
H -1.0428 1.7735 1.0423
H -0.4540 -0.2662 -2.4297
C 0.0128 -1.1826 -0.5344
H 0.6149 1.6035 -1.1072
O 2.2006 -0.7104 1.7764
C 1.1519 0.9551 -0.4141
H -0.3220 1.2737 3.1818
H -0.3689 -2.0119 0.0637
C -2.2807 -0.4136 -1.3208
H -2.9251 -0.3113 -2.1945
H 3.0748 -0.0127 -0.7508
H 2.0047 -2.0099 -0.3046
C 0.7125 1.0328 2.9625
O -0.0707 -1.3943 2.5060
C 2.0737 -0.0222 -1.1732
H -3.0563 1.3565 -0.3414
H -1.7725 0.1996 1.3484
C -2.0963 0.9306 -0.6349

Structure: CS(=O)(=O)[C@]12CCCC[C@H]1CCC2

31
C10H18O2S
C 0.1124 0.2620 -0.3635
H -0.8506 -2.3544 -0.9512
H -0.6294 1.4267 -1.9870
C -1.2139 -0.4403 -0.0087
C -1.1960 0.4232 2.3112
C 0.0910 1.1944 2.0085
H 2.8500 0.7812 -1.3606
H -1.2227 0.1632 3.3696
H -2.4798 -1.7320 -1.2098
C 2.9496 0.2458 -0.4208
H 3.0565 0.9239 0.4193
H -2.3473 -1.2649 1.6113
H 0.0908 2.1338 2.5634
S 1.5586 -0.8261 -0.1697
H -2.0521 1.0801 2.1259
H -0.6191 -1.5854 1.7236
H 1.1772 2.0465 0.3277
H -1.7469 -0.3496 -2.9906
C -1.4308 -1.4502 -1.1270
C -1.3574 -0.8336 1.4499
O 1.5704 -1.7726 -1.2517
H 0.8577 0.5989 -2.4197
H -0.5604 2.1772 0.2043
C 0.2477 1.5082 0.5161
H 0.9462 0.6152 2.3540
H -1.9450 0.3643 -0.1806
O 1.6528 -1.3177 1.1777
C -0.9176 -0.7088 -2.3829
C -0.0779 0.4918 -1.8730
H 3.7975 -0.4342 -0.4668
H -0.3115 -1.3665 -2.9987

Structure: CS(=O)(=O)[C@]12CCCC[C@@H]1CCC2